Geometry and vibrations of CN[C@@H]1CCO[C@@H](O)CC1, C7H15NO2 (computed, gas phase, Å, at the energy minimum)

25
C7H15NO2
H -3.087 0.960 2.554
C 0.846 -0.185 -0.361
H -3.080 -0.041 0.521
H -0.356 0.601 -1.944
H 2.960 -0.599 -2.950
H 1.499 0.370 -3.004
H 1.750 -1.127 1.335
H -1.051 -0.799 -1.154
O -1.556 -0.722 1.558
O -2.505 1.370 1.909
H 2.809 0.833 -1.913
C -0.202 -0.534 1.955
H -0.019 0.515 2.203
H 1.311 0.777 -0.082
H -0.704 1.816 0.379
H -2.045 1.652 -0.724
H -0.074 -1.114 2.868
H 0.436 -2.049 0.605
C -0.518 0.136 -0.972
N 1.674 -0.888 -1.336
C -2.174 0.384 0.958
C -1.349 1.082 -0.109
H 2.414 -1.373 -0.844
C 2.269 -0.021 -2.341
C 0.753 -1.043 0.892

Harmonic vibrations (cm^-1): 74, 94, 135, 197, 225, 248, 291, 324, 331, 378, 416, 452, 464, 552, 570, 638, 760, 784, 846, 871, 920, 952, 1020, 1028, 1056, 1059, 1087, 1106, 1121, 1143, 1157, 1179, 1196, 1235, 1252, 1290, 1294, 1313, 1342, 1355, 1367, 1396, 1401, 1417, 1422, 1459, 1462, 1478, 1492, 1494, 1498, 1511, 1522, 1529, 2903, 2968, 3017, 3040, 3046, 3049, 3050, 3075, 3085, 3096, 3099, 3102, 3129, 3526, 3830
Zero-point energy: 593 kJ/mol
Entropy at 298.15 K (vibrations below 60 cm^-1 counted as 60): 410.1 J/(mol K)
Rotational constants (GHz): 2.762, 0.788, 0.668